# Reaction enthalpies from bond strengths (computed, isolated molecules, 298.15 K, bond dissociation enthalpies in kJ/mol, from a machine-learned potential, ±3 kJ/mol)

CC(=O)Nc1cccc(C(=O)OCS)c1 + Br (hydrogen bromide) → CC(=O)Nc1cccc(Br)c1 + O=COCS; broken C-C in CC(=O)Nc1cccc(C(=O)OCS)c1 455, Br-H in Br (hydrogen bromide) 365; formed C-Br in CC(=O)Nc1cccc(Br)c1 343, C-H in O=COCS 417; ΔH 820 - 760 = 60 kJ/mol